# Dissociation curves (calculated, gas phase, molecules kept rigid in the shapes that they have in contact, zero with the same shapes far apart, ±0.004 eV)

## [C-]#[N+]C[N+](=O)[O-] and c1ccncc1, N···N

distance (Å)	interaction energy (eV)
2.52	-0.198
2.72	-0.328
2.92	-0.358
3.12	-0.340
3.32	-0.303
3.62	-0.240
3.92	-0.184
4.42	-0.117
4.92	-0.075
5.92	-0.034
6.92	-0.017
8.92	-0.006

## O=CB(O)O and Nc1ccccc1, H···N

distance (Å)	interaction energy (eV)
1.43	-0.172
1.63	-0.424
1.83	-0.478
2.03	-0.449
2.23	-0.390
2.53	-0.294
2.83	-0.214
3.33	-0.124
3.83	-0.072
4.83	-0.027
5.83	-0.011
7.83	-0.002

## CC(=O)C(C)=S and CSC, C···S

distance (Å)	interaction energy (eV)
2.93	-0.122
3.13	-0.223
3.33	-0.247
3.53	-0.233
3.73	-0.205
4.03	-0.158
4.33	-0.117
4.83	-0.070
5.33	-0.042
6.33	-0.017
7.33	-0.008
9.33	-0.003